Acidities, calculated (isolated molecules, 298.15 K, ±0.4 kcal/mol):

**COCOC(=O)C(C)O**

| ion formed | atom | deprotonation enthalpy (kcal/mol) |
| --- | --- | --- |
| COCOC(=O)[C-](C)O | C | 365.1 |
| COCOC(=O)C(C)[O-] | O | 368.7 |

**CSC1CCC(CN)C1**

| ion formed | atom | deprotonation enthalpy (kcal/mol) |
| --- | --- | --- |
| CSC1CCC(C[NH-])C1 | N | 391.2 |

**CNc1nnno1**

| ion formed | atom | deprotonation enthalpy (kcal/mol) |
| --- | --- | --- |
| C[N-]c1nnno1 | N | 341.2 |

**N#CC(O)CO**

| ion formed | atom | deprotonation enthalpy (kcal/mol) |
| --- | --- | --- |
| N#CC([O-])CO | O | 345.5 |
| N#CC(O)C[O-] | O | 348.5 |
| N#C[C-](O)CO | C | 367.7 |

**COS(C)(=O)=O (methyl methanesulfonate)**

| ion formed | atom | deprotonation enthalpy (kcal/mol) |
| --- | --- | --- |
| [CH2-]S(=O)(=O)OC | C | 363.6 |

**O=C(O)c1ncoc1F**

| ion formed | atom | deprotonation enthalpy (kcal/mol) |
| --- | --- | --- |
| O=C([O-])c1ncoc1F | O | 337.4 |

**CC(CO)CF**

| ion formed | atom | deprotonation enthalpy (kcal/mol) |
| --- | --- | --- |
| CC(C[O-])CF | O | 369.9 |